Enthalpies of isomers, calculated (isolated molecules, 298.15 K)

C7H8F3NO (±0.01 eV)

| isomer | relative enthalpy (eV) |
| --- | --- |
| C=C/C=C(\CN)C(=O)C(F)(F)F | 0.000 |
| C=C/C=C(/CN)C(=O)C(F)(F)F | 0.135 |

C7H13NOS (±0.02 eV)

| isomer | relative enthalpy (eV) |
| --- | --- |
| CC(=O)N[C@@H]1CCCSC1 | 0.000 |
| CC(C)N1C[C@@H](S)CC1=O | 0.174 |
| CC[C@@H]1CC(=O)N(SC)C1 | 0.578 |
| CSN1CC[C@@H](C)CC1=O | 0.580 |
| CC(C)(C)[C@@](O)(C#N)CS | 0.798 |
| CC(=O)NCSC1CCC1 | 1.073 |
| C1C[C@@H]2CSC[C@H]2NCO1 | 1.191 |
| CSN1CC[C@@H](C(C)=O)C1 | 1.370 |
| C=C(C)COC(=S)CCN | 1.715 |
| NCCC(=S)OCC1CC1 | 2.087 |
| O/N=C/[C@@H]1CCCCSC1 | 2.351 |
| C[S@@](=O)[C@H]1C[C@@H]1/C=C/CN | 2.923 |